Distorted molecules: calculated positions (Å) and forces (eV/Å, ±0.009); atoms in the order of the SMILES, hydrogens last

# CC(C)/N=C/C=C\[Si](C)(C)C

Energy above the relaxed shape: 0.24 eV

C1: at (-3.38, 1.15, -1.82); force (-0.01, 0.02, -0.01)
C2: at (-2.37, 1.60, -0.78); force (0.03, 0.00, -0.01)
C3: at (-2.86, 2.84, -0.04); force (-0.02, 0.01, 0.01)
N4: at (-2.19, 0.53, 0.18); force (0.02, -0.04, 0.02)
C5: at (-1.02, 0.03, 0.30); force (-0.06, 0.04, -0.01)
C6: at (-0.75, -1.05, 1.23); force (0.03, -0.02, 0.01)
C7: at (0.46, -1.62, 1.39); force (-0.04, 0.02, -0.07)
Si8: at (2.07, -1.22, 0.52); force (0.29, -0.18, 0.68)
C9: at (3.34, -2.42, 1.18); force (0.00, 0.04, 0.23)
C10: at (1.99, -1.53, -1.28); force (-2.65, 2.66, -1.40)
C11: at (2.61, 0.53, 0.90); force (-0.02, 0.02, -0.08)
H12: at (-4.32, 0.90, -1.34); force (0.00, 0.00, 0.00)
H13: at (-3.56, 1.94, -2.55); force (0.01, -0.01, 0.01)
H14: at (-3.02, 0.27, -2.35); force (0.00, -0.01, 0.00)
H15: at (-1.42, 1.83, -1.28); force (-0.01, 0.00, 0.00)
H16: at (-3.03, 3.66, -0.74); force (0.00, 0.00, 0.00)
H17: at (-3.79, 2.62, 0.48); force (0.01, 0.00, -0.01)
H18: at (-2.13, 3.16, 0.70); force (0.00, 0.00, 0.00)
H19: at (-0.19, 0.41, -0.31); force (0.02, 0.00, -0.01)
H20: at (-1.61, -1.38, 1.81); force (0.00, 0.00, 0.00)
H21: at (0.51, -2.42, 2.13); force (0.01, 0.01, -0.02)
H22: at (3.45, -2.34, 2.26); force (0.04, -0.04, 0.02)
H23: at (4.32, -2.24, 0.73); force (0.00, 0.01, -0.02)
H24: at (3.06, -3.45, 0.95); force (-0.01, 0.01, -0.01)
H25: at (1.57, -2.47, -1.56); force (-0.04, -0.95, -0.11)
H26: at (1.21, -0.76, -1.78); force (1.47, -1.44, 1.08)
H27: at (2.89, -1.31, -1.81); force (0.94, -0.12, -0.31)
H28: at (1.89, 1.26, 0.54); force (0.01, 0.01, 0.01)
H29: at (3.57, 0.74, 0.43); force (-0.01, 0.00, 0.01)
H30: at (2.73, 0.67, 1.98); force (-0.01, -0.02, -0.02)

# C=C[C@@H](O/C=C\C(=O)OC)[N+](=O)[O-]

Energy above the relaxed shape: 1.40 eV

C1: at (1.81, 1.69, 2.97); force (4.60, 1.05, -0.60)
C2: at (2.00, 1.40, 1.67); force (-1.95, -0.26, -0.57)
C3: at (0.82, 0.72, 0.88); force (4.21, -0.01, -1.83)
O4: at (-0.30, 0.67, 1.61); force (-1.15, -0.47, 0.59)
C5: at (-1.38, -0.14, 1.35); force (1.88, 0.10, -2.56)
C6: at (-1.67, -0.90, 0.27); force (1.26, -0.24, -0.35)
C7: at (-0.84, -1.23, -1.00); force (1.15, 0.54, 1.05)
O8: at (0.37, -1.13, -1.25); force (-2.33, -0.15, 0.73)
O9: at (-1.70, -1.71, -1.88); force (-0.67, -0.61, -0.72)
C10: at (-1.15, -2.14, -3.13); force (1.20, 1.63, -1.59)
N11: at (0.59, 1.66, -0.47); force (4.80, -3.54, 4.49)
O12: at (-0.47, 2.09, -0.46); force (-4.63, 2.94, -2.15)
O13: at (1.62, 1.84, -1.10); force (-0.75, 0.54, -1.12)
H14: at (0.99, 1.39, 3.53); force (-1.50, -0.28, 0.83)
H15: at (2.75, 2.13, 3.48); force (-2.11, -0.73, -0.64)
H16: at (2.90, 1.64, 1.08); force (-0.82, -0.23, 0.56)
H17: at (1.24, -0.21, 0.40); force (-1.10, 0.75, 0.73)
H18: at (-2.06, 0.04, 2.10); force (-1.48, -0.01, 1.46)
H19: at (-2.63, -1.42, 0.34); force (0.35, 0.26, -0.21)
H20: at (-1.95, -2.52, -3.80); force (0.49, 0.23, 0.94)
H21: at (-0.34, -2.87, -2.98); force (-0.54, 0.20, 0.01)
H22: at (-0.65, -1.22, -3.65); force (-0.92, -1.70, 0.95)

# COC[C@@H](O)[C@@H](O)c1ccc(F)cc1

Energy above the relaxed shape: 1.72 eV

C1: at (3.08, 0.14, -0.21); force (1.83, -5.75, -1.45)
O2: at (1.92, -0.56, -0.79); force (1.83, 1.01, 1.34)
C3: at (1.15, 0.43, -1.38); force (-2.48, -0.36, 1.43)
C4: at (-0.12, -0.18, -1.91); force (2.37, -5.96, -0.64)
O5: at (0.26, -1.09, -3.13); force (-0.70, 0.70, 2.61)
C6: at (-0.89, -1.15, -0.89); force (2.57, 0.70, 0.35)
O7: at (-0.11, -2.36, -0.58); force (1.52, 2.93, 0.10)
C8: at (-1.20, -0.32, 0.31); force (0.47, -0.07, 3.49)
C9: at (-2.17, 0.72, 0.29); force (1.99, -1.46, 0.42)
C10: at (-2.45, 1.53, 1.35); force (1.07, -0.52, 1.51)
C11: at (-1.72, 1.29, 2.53); force (-0.52, 0.25, 0.39)
F12: at (-1.99, 2.01, 3.65); force (0.01, -0.12, -0.80)
C13: at (-0.76, 0.29, 2.67); force (-1.01, -0.26, -1.38)
C14: at (-0.53, -0.57, 1.57); force (0.02, 1.24, -0.34)
H15: at (2.87, 0.79, 0.52); force (-1.28, 2.44, 2.22)
H16: at (3.70, 0.55, -1.00); force (-0.15, 0.21, -0.14)
H17: at (3.72, -0.71, 0.30); force (-1.17, 1.61, -1.08)
H18: at (0.78, 1.16, -0.59); force (0.90, -0.16, -1.00)
H19: at (1.68, 0.80, -2.21); force (0.55, 1.24, -0.88)
H20: at (-0.78, 0.52, -2.21); force (-2.15, 2.41, -1.43)
H21: at (0.39, -1.97, -2.70); force (-0.15, 1.20, -0.57)
H22: at (-1.80, -1.45, -1.31); force (-1.13, -0.73, -0.99)
H23: at (0.81, -1.93, -0.32); force (-2.35, -1.39, -0.80)
H24: at (-2.58, 0.88, -0.64); force (-1.41, 0.53, -1.90)
H25: at (-3.20, 2.29, 1.31); force (-0.32, 0.45, 0.00)
H26: at (-0.37, 0.17, 3.66); force (0.42, -0.24, 0.00)
H27: at (0.27, -1.31, 1.72); force (-0.72, 0.10, -0.45)

# O=C(O)/C=C/C=C/C=C/C1CCC1

Energy above the relaxed shape: 10.39 eV

O1: at (-1.25, 5.45, 2.73); force (7.22, -1.28, 1.26)
C2: at (0.13, 5.14, 2.94); force (-10.38, -1.31, -4.18)
O3: at (0.83, 5.95, 3.61); force (10.05, -10.94, -1.43)
C4: at (0.60, 3.86, 2.33); force (5.00, 1.78, 4.30)
C5: at (-0.02, 2.90, 1.65); force (-3.02, 2.33, -0.04)
C6: at (0.54, 1.66, 1.30); force (0.25, -3.40, -3.39)
C7: at (-0.14, 0.81, 0.38); force (-1.70, 0.25, 0.93)
C8: at (0.36, -0.57, -0.09); force (-1.10, 7.21, 2.93)
C9: at (-0.27, -1.34, -0.85); force (-6.54, 3.09, -0.67)
C10: at (0.03, -2.49, -1.41); force (8.01, -6.33, -2.51)
C11: at (-0.74, -3.73, -1.28); force (3.26, -4.51, 3.86)
C12: at (-0.44, -4.31, -2.60); force (21.71, 11.48, 12.38)
C13: at (0.19, -2.82, -2.91); force (-9.59, 0.29, -0.41)
H14: at (0.36, 6.60, 3.73); force (-8.41, 11.87, 2.43)
H15: at (1.68, 3.70, 2.84); force (-2.13, -0.20, -1.70)
H16: at (-1.09, 3.24, 1.39); force (1.58, -1.19, 0.05)
H17: at (1.62, 1.41, 1.48); force (-1.36, 0.48, 0.29)
H18: at (-1.28, 1.13, 0.06); force (2.97, -0.84, 0.79)
H19: at (1.28, -0.68, 0.23); force (4.77, -1.19, 1.32)
H20: at (-1.30, -1.03, -0.99); force (-0.50, 0.33, -0.41)
H21: at (1.14, -2.66, -1.07); force (-1.42, -0.36, -0.19)
H22: at (-0.49, -4.45, -0.32); force (-0.75, 1.91, -2.11)
H23: at (-1.67, -3.44, -1.20); force (-5.39, 0.96, 0.38)
H24: at (0.85, -4.84, -2.62); force (-4.14, 0.50, 0.44)
H25: at (-0.96, -4.71, -3.08); force (-14.46, -10.93, -13.49)
H26: at (0.94, -2.54, -3.50); force (3.01, 0.61, -1.94)
H27: at (-0.91, -2.34, -3.44); force (3.06, -0.61, 1.09)

# C#CCC[C@@H](O)[C@@H](O)SC

Energy above the relaxed shape: 0.32 eV

C1: at (0.08, -1.87, -2.94); force (-0.09, -1.00, 4.27)
C2: at (0.05, -2.17, -1.74); force (-0.05, 0.51, -3.39)
C3: at (-0.03, -2.56, -0.34); force (0.12, 0.79, 0.06)
C4: at (0.55, -1.41, 0.55); force (0.29, -2.68, 0.98)
C5: at (-0.24, -0.17, 0.48); force (-0.46, 0.99, -1.20)
O6: at (-1.55, -0.41, 0.92); force (0.82, -2.58, -0.15)
C7: at (0.36, 0.89, 1.33); force (1.41, 1.39, 0.79)
O8: at (1.71, 1.16, 0.87); force (-0.91, -0.60, 0.05)
S9: at (-0.61, 2.44, 1.37); force (-0.06, -0.24, 0.57)
C10: at (-0.53, 2.92, -0.35); force (-0.04, -0.78, -0.40)
H11: at (0.11, -1.59, -3.93); force (0.06, 0.36, -1.33)
H12: at (-1.09, -2.70, -0.10); force (0.27, -0.16, 0.13)
H13: at (0.53, -3.49, -0.21); force (-0.22, 0.27, 0.18)
H14: at (0.51, -1.82, 1.60); force (0.22, 0.62, -0.90)
H15: at (1.60, -1.26, 0.26); force (-0.36, 0.22, 0.18)
H16: at (-0.24, 0.21, -0.55); force (0.00, -0.23, 0.10)
H17: at (-1.99, 0.40, 1.02); force (-1.03, 2.10, 0.23)
H18: at (0.35, 0.56, 2.38); force (0.07, 0.07, -0.15)
H19: at (2.09, 1.84, 1.44); force (-0.11, 0.09, 0.14)
H20: at (-1.21, 2.29, -0.95); force (0.26, 0.33, 0.06)
H21: at (0.49, 2.82, -0.70); force (0.03, 0.00, -0.13)
H22: at (-0.83, 3.94, -0.39); force (-0.21, 0.53, -0.09)

# CC(C)(C)CP

Energy above the relaxed shape: 5.27 eV

C1: at (0.58, 1.48, -0.76); force (7.94, 4.32, 5.05)
C2: at (0.06, 0.44, 0.05); force (-0.70, -3.75, 3.08)
C3: at (0.79, -0.03, 1.39); force (4.43, 4.94, -2.36)
C4: at (-1.31, 0.91, 0.39); force (-1.39, -7.66, 2.48)
C5: at (0.10, -0.86, -0.70); force (0.14, 0.85, -7.27)
P6: at (-0.62, -2.51, -0.10); force (1.44, -0.36, -1.75)
H7: at (1.76, 1.47, -0.85); force (-2.37, -0.60, -0.77)
H8: at (0.65, 2.48, -0.08); force (-0.52, -1.89, -0.89)
H9: at (0.09, 1.89, -1.51); force (-2.35, 0.79, -4.14)
H10: at (1.96, -0.27, 1.08); force (-3.19, 0.12, 1.19)
H11: at (0.79, 0.75, 2.20); force (0.40, -0.04, -0.90)
H12: at (0.23, -0.72, 1.86); force (-1.60, -3.45, 1.10)
H13: at (-2.10, -0.12, 1.06); force (2.35, 2.71, -1.94)
H14: at (-1.27, 1.57, 1.11); force (-0.10, 3.79, 3.23)
H15: at (-1.88, 1.09, -0.41); force (-2.25, 1.16, -3.12)
H16: at (1.14, -0.86, -1.39); force (-2.19, -0.63, 2.48)
H17: at (-0.54, -0.44, -1.85); force (0.98, -1.76, 3.04)
H18: at (0.63, -3.10, 0.35); force (-0.60, 0.42, 0.02)
H19: at (-0.43, -3.25, -1.42); force (-0.41, 1.03, 1.47)

# O[C@H](CCF)[C@H](O)C(F)(F)F

Energy above the relaxed shape: 0.52 eV

O1: at (1.31, 0.12, -0.85); force (-0.71, 5.12, 8.74)
C2: at (-0.02, 0.16, -0.24); force (0.46, -0.52, -1.05)
C3: at (-0.09, 1.19, 0.87); force (0.51, 0.00, -0.18)
C4: at (0.23, 2.58, 0.36); force (0.02, 0.01, 0.02)
F5: at (0.08, 3.48, 1.40); force (0.00, -0.01, 0.00)
C6: at (-0.34, -1.24, 0.30); force (0.06, 0.08, -0.04)
O7: at (0.72, -1.74, 1.05); force (-0.01, 0.01, 0.05)
C8: at (-0.69, -2.21, -0.83); force (0.09, -0.01, -0.07)
F9: at (-1.78, -1.79, -1.49); force (-0.03, 0.01, 0.00)
F10: at (-0.93, -3.43, -0.39); force (0.00, 0.02, 0.02)
F11: at (0.31, -2.29, -1.74); force (-0.07, -0.04, 0.04)
H12: at (1.33, -0.31, -1.58); force (-0.25, -4.59, -7.52)
H13: at (-0.74, 0.41, -1.03); force (-0.06, 0.00, 0.10)
H14: at (0.61, 0.92, 1.66); force (-0.01, 0.03, 0.02)
H15: at (-1.10, 1.19, 1.29); force (0.00, -0.07, -0.07)
H16: at (1.25, 2.64, 0.00); force (0.01, -0.01, -0.01)
H17: at (-0.45, 2.87, -0.44); force (0.00, 0.00, -0.01)
H18: at (-1.23, -1.20, 0.93); force (-0.01, 0.00, 0.02)
H19: at (1.53, -1.40, 0.65); force (0.02, -0.02, -0.04)

# CC(=O)O[C@@H]1CO[C@@H](C(=O)N=[N+]=[N-])C1

Energy above the relaxed shape: 6.87 eV

C1: at (-1.37, 1.84, -3.21); force (9.32, 9.29, -4.99)
C2: at (-0.23, 1.30, -2.51); force (-1.90, -0.92, -4.51)
O3: at (0.60, 0.86, -3.22); force (4.59, -1.52, -0.51)
O4: at (-0.43, 1.15, -1.29); force (1.48, -0.55, 6.24)
C5: at (0.67, 0.43, -0.49); force (-2.63, -0.44, -2.99)
C6: at (0.46, -1.11, -0.87); force (0.20, 2.81, 0.89)
O7: at (-0.43, -1.34, 0.12); force (-4.17, -5.93, -3.34)
C8: at (-0.45, -0.64, 1.17); force (0.92, 0.08, 8.05)
C9: at (0.20, -1.50, 2.53); force (-1.37, 2.06, -7.73)
O10: at (1.01, -2.31, 2.16); force (1.43, -1.36, 1.57)
N11: at (-0.26, -1.05, 3.67); force (1.90, -0.78, 1.86)
N12: at (0.69, -1.64, 4.49); force (-7.03, 3.88, -9.32)
N13: at (1.08, -1.89, 5.41); force (5.93, -3.54, 11.63)
C14: at (0.41, 0.59, 1.00); force (-0.24, -1.90, -3.16)
H15: at (-1.32, 2.89, -2.88); force (-1.31, -0.20, 0.23)
H16: at (-2.17, 1.42, -3.10); force (-9.19, -4.56, 1.03)
H17: at (-0.98, 2.15, -4.45); force (-1.51, -1.79, 3.64)
H18: at (1.62, 0.52, -0.89); force (1.86, 2.02, -0.60)
H19: at (1.33, -1.56, -0.47); force (1.54, -1.02, -1.12)
H20: at (0.06, -1.36, -1.92); force (0.88, 0.45, 1.86)
H21: at (-1.42, -0.64, 1.64); force (-1.05, 1.47, -0.78)
H22: at (-0.15, 1.36, 1.34); force (-1.16, 2.92, 0.33)
H23: at (1.39, 0.63, 1.35); force (1.51, -0.49, 1.72)